## Electron affinities of radicals, calculated (gas phase, 298.15 K, machine-learned potential, ±2 kJ/mol)

radical	anion	electron affinity (kJ/mol)
[CH2]C(=O)OC1COC(C)C1	[CH2-]C(=O)OC1COC(C)C1	185.3